Reaction thermochemistry, computed (isolated molecules, 298.15 K, ±0.9 kcal/mol)

| reaction | reaction enthalpy (kcal/mol) | Gibbs energy of reaction (kcal/mol) |
| --- | --- | --- |
| Clc1cc2ccc(C3CC3)cc2o1 + O[N+](=O)[O-] → O=[N+]([O-])c1cc(C2CC2)cc2oc(Cl)cc12 + O | -30.6 | -29.0 |